Proton affinities of FC(F)(F)c1nc(Cl)co1, computed (isolated molecules, 298.15 K, ±0.5 kcal/mol):

{"ion_formed": "FC(F)(F)c1[nH+]c(Cl)co1", "atom": "N", "proton_affinity_kcal_per_mol": 194.2}